Proton affinities, computed (gas phase, 298.15 K, ±2 kJ/mol)

FC(F)C(NC1CCCNCC1)C1CCOCOC1:

ion formed                        atom  proton affinity (kJ/mol)
FC(F)C([NH2+]C1CCCNCC1)C1CCOCOC1  N     986
FC(F)C(NC1CCC[NH2+]CC1)C1CCOCOC1  N     965
FC(F)C(NC1CCCNCC1)C1CC[OH+]COC1   O     828

CP(C)Oc1nc[nH]n1:

ion formed            atom  proton affinity (kJ/mol)
C[PH+](C)Oc1nc[nH]n1  P     952
CP(C)Oc1n[nH]c[nH+]1  N     924
CP(C)Oc1nc[nH][nH+]1  N     895
CP(C)[OH+]c1nc[nH]n1  O     793

COC(=O)CC(O)COC(C)=O:

ion formed                 atom  proton affinity (kJ/mol)
COC(=[OH+])CC(O)COC(C)=O   O     901
COC(=O)CC([OH2+])COC(C)=O  O     900
COC(=O)CC(O)COC(C)=[OH+]   O     898

O=C(C=CCF)CBr:

ion formed         atom  proton affinity (kJ/mol)
[OH+]=C(C=CCF)CBr  O     835

CC(=O)Nc1cc(C(=O)CC2(C=O)CCCC2)c2ccncc2c1:

ion formed                                     atom  proton affinity (kJ/mol)
CC(=O)Nc1cc(C(=O)CC2(C=O)CCCC2)c2cc[nH+]cc2c1  N     985
CC(=O)Nc1cc(C(=[OH+])CC2(C=O)CCCC2)c2ccncc2c1  O     929
CC(=[OH+])Nc1cc(C(=O)CC2(C=O)CCCC2)c2ccncc2c1  O     896

Cc1nc2ccc(CN)cc2[nH]1:

ion formed                  atom  proton affinity (kJ/mol)
Cc1[nH]c2cc(CN)ccc2[nH+]1   N     985
Cc1nc2ccc(C[NH3+])cc2[nH]1  N     938